**Electron affinities of radicals (computed, gas phase, 298.15 K, ±0.5 kcal/mol)**

radical	anion	electron affinity (kcal/mol)
[CH2]C(=O)C=CC1CCC1	[CH2-]C(=O)C=CC1CCC1	45.0